**Binding of pairs of molecules, calculated (isolated molecules, best geometry found, against the relaxed molecules far apart, ±0.4 kJ/mol)**

pair: energy gained on contact (kJ/mol)
dimethyl sulfone, CS(C)(=O)=O with fluorine, FF: 8.2
SCCCBr with furan, c1ccoc1: 13.6
N-methylacetamide, CNC(C)=O with butane, CCCC: 16.2
COCC(C)C with bromomethane, CBr: 17.6
C=CC[C@@H]1CO1 with acetaldehyde, CC=O: 19.7
C#C/C=C/O with chloromethane, CCl: 22.1
hydrogen chloride, Cl with dimethyl ether, COC: 29.2
guanidinium, NC(N)=[NH2+] with hydrogen chloride, Cl: 30.2